Enthalpies of isomers (computed, gas phase, 298.15 K):

C7H8N2O (±0.009 eV):

isomer: ΔH relative to the lowest isomer listed (eV)
N[C@H]1O[C@@H]1c1ccncc1: 0.000
N[C@H]1O[C@H]1c1ccncc1: 0.005

C12H18O3 (±0.03 eV):

O=C[C@H]1C[C@H](C(=O)O)C[C@H]2CCCC[C@@H]21: 0.000
COCC[C@H](O)[C@H](O)Cc1ccccc1: 1.476
C#C[C@@]1(C)CC[C@@H](C[C@H](O)C(=O)O)CC1: 1.725
Cc1ccc(COCOCCCO)cc1: 1.740
CCCC(OC)(OC)Oc1ccccc1: 1.752
C=C[C@H]1[C@H]2CC[C@H](CO)[C@@H]2OC[C@@H]1C=O: 2.264
C=C[C@H](CC(=O)O)OC/C=C/C1CCC1: 2.818
CCC#C[C@@H]1C[C@H](O[C@H](C)C(=O)OC)C1: 3.505